Calculated geometry (isolated molecules, Å, at the energy minimum)

**OCCc1cc(B(O)O)on1, C5H8BNO4**

19
OCCc1cc(B(O)O)on1 C5H8BNO4
B 0.2854 -2.8072 -1.1233
N 0.9177 0.8196 -1.3667
C -0.4735 -0.4305 -0.1036
C -0.4128 2.1934 0.1223
C -0.0051 0.8710 -0.4369
O 1.0810 -0.5238 -1.6712
H -0.6044 1.4496 3.2408
H -0.2786 3.3657 1.9093
H -0.4333 -4.5173 -0.5892
C 0.2377 -1.2640 -0.9051
H 0.0868 2.9753 -0.4479
H -1.2154 -0.6909 0.6278
O -0.8629 1.4167 2.3190
H 0.9973 2.1438 1.7437
O -0.5360 -3.5865 -0.3791
C -0.0667 2.3421 1.5910
O 1.1231 -3.3664 -2.0357
H -1.4896 2.3240 0.0081
H 1.6494 -2.7146 -2.5034

Rotational constants (GHz): 2.345, 0.575, 0.479

**OCCc1cc(Br)on1, C5H6BrNO2**

15
OCCc1cc(Br)on1 C5H6BrNO2
H 1.5732 -1.6691 -1.3757
C 0.2068 -0.1769 -0.3694
Br 0.7445 -0.4890 -4.3309
H 1.2953 -0.1010 1.4455
C 0.4093 -0.2284 -2.5324
C -0.7621 0.2908 1.9103
H -0.6664 0.0052 2.9558
C 0.8759 -0.8546 -1.4280
H 0.2447 -1.5004 1.2777
O -0.6299 1.6954 1.8683
C 0.3111 -0.4247 1.1016
O -0.4549 0.7421 -2.2214
H -0.8178 1.9651 0.9636
N -0.5787 0.7663 -0.8287
H -1.7512 -0.0207 1.5635

Rotational constants (GHz): 5.150, 0.426, 0.400

**OCCc1cc(CCl)no1, C6H8ClNO2**

18
OCCc1cc(CCl)no1 C6H8ClNO2
H 3.4057 0.9131 1.6057
H -2.0292 0.2240 0.9607
H 3.1535 2.0466 0.2580
C -2.3250 -1.2302 -0.2939
H -3.1963 -1.5953 -0.8324
H -1.9895 -2.0162 0.3870
C 0.5271 0.7933 -0.3397
N 1.8320 -0.7686 0.6470
H 0.1466 1.7489 -0.6508
C 0.0109 -0.4332 -0.6004
C 1.6772 0.5147 0.4481
Cl 1.8623 2.6199 2.1236
C -1.2155 -0.9018 -1.2923
O -2.7565 -0.0870 0.4164
H -0.9827 -1.7879 -1.8839
O 0.7754 -1.3804 -0.0193
H -1.5623 -0.1175 -1.9628
C 2.6664 1.4577 1.0289

Rotational constants (GHz): 2.084, 0.598, 0.506

**OCCc1cc(Cl)no1, C5H6ClNO2**

15
OCCc1cc(Cl)no1 C5H6ClNO2
H 1.4892 -0.8909 -2.4089
H -1.6692 1.9471 -0.0143
H 1.8593 0.6864 -0.4981
O 1.5774 -1.9226 -0.6934
C -0.0863 0.4636 0.3139
C -1.2042 1.1824 0.5783
O 0.1482 -0.3976 1.3292
H -0.0967 -1.2911 -1.7460
C 0.8568 0.4160 -0.8319
C 0.9150 -0.9636 -1.4880
C -1.6190 0.6820 1.8389
Cl -2.9756 1.1861 2.7332
N -0.8402 -0.2550 2.3058
H 1.1140 -1.9979 0.1449
H 0.5314 1.1552 -1.5635

Rotational constants (GHz): 4.633, 0.650, 0.597

**OCCc1cc(F)no1, C5H6FNO2**

15
OCCc1cc(F)no1 C5H6FNO2
O 0.5353 0.4153 1.2256
H -1.8468 0.8195 -0.0374
H -2.4297 -1.5532 -0.5936
C -1.1266 0.1470 -0.5050
H 1.4723 1.1145 -1.8166
C 1.3516 0.9303 -0.7665
C -1.4836 -1.2903 -0.1260
N 1.8682 0.7643 1.4505
C 0.2498 0.5197 -0.0925
C 2.3098 1.0611 0.2660
O -1.6769 -1.4590 1.2609
H -0.8665 -1.2120 1.7138
F 3.5577 1.4440 0.1123
H -0.7172 -1.9724 -0.5062
H -1.1975 0.2713 -1.5852

Rotational constants (GHz): 4.735, 0.913, 0.809

**OCc1cc(C(F)F)no1, C5H5F2NO2**

15
OCc1cc(C(F)F)no1 C5H5F2NO2
N 0.3203 0.4306 1.5965
C 0.3401 -0.7783 -0.2752
H -0.5182 0.7592 -1.5762
H 1.6602 -2.3052 -0.9215
C -0.1718 0.4276 -0.6157
H -0.0241 -3.2893 0.3349
C -0.1542 1.1432 0.6095
C -0.5968 2.5376 0.8854
H -0.4862 2.8037 1.9334
H 0.3840 -1.8821 -2.0674
O 0.6451 -0.7946 1.0400
F -1.8959 2.6863 0.5252
O -0.2285 -3.1015 -0.5837
C 0.6037 -2.0430 -1.0159
F 0.1224 3.4058 0.1307

Rotational constants (GHz): 3.519, 0.653, 0.632